# Electron affinities of radicals, calculated (gas phase, 298.15 K, from a machine-learned potential, ±0.5 kcal/mol)

| radical | anion | electron affinity (kcal/mol) |
| --- | --- | --- |
| [O]c1cccc(C=CCS)c1 | [O-]c1cccc(C=CCS)c1 | 57.1 |
| Oc1cccc(C=CC[S])c1 | Oc1cccc(C=CC[S-])c1 | 57.2 |